## Effects of one substituent, computed (isolated molecules, 298.15 K, ±2 kJ/mol)

### Bond dissociation enthalpy

substituent	molecule	product	bond dissociation enthalpy (kJ/mol)
4-fluorophenyl	O=C(Cc1ccc(F)cc1)NCCCO	O=[C]NCCCO + [CH2]c1ccc(F)cc1	315.3
ethynyl	C#CCC(=O)NCCCO	C#C[CH2] + O=[C]NCCCO	330.7
mercapto	O=C(CS)NCCCO	O=[C]NCCCO + [CH2]S	349.9
dimethylphosphino	CP(C)CC(=O)NCCCO	[CH2]P(C)C + O=[C]NCCCO	358.4
H	CC(=O)NCCCO	[CH3] + O=[C]NCCCO	362.9

### Proton affinity

substituent	molecule	product	proton affinity (kJ/mol)
ethynyl	C#CCNC(=O)CC	C#CCNC(=[OH+])CC	889.5
formyl	CCC(=O)NCC=O	CCC(=[OH+])NCC=O	890.0
acetamido	CCC(=O)NCNC(C)=O	CCC(=[OH+])NCNC(C)=O	897.5
ethyl	CCCNC(=O)CC	CCCNC(=[OH+])CC	908.0
tert-butyl	CCC(=O)NCC(C)(C)C	CCC(=[OH+])NCC(C)(C)C	912.5

substituent	molecule	product	proton affinity (kJ/mol)
formyl	CNC(=O)C(N)C=O	CNC(=O)C([NH3+])C=O	904.7
carboxy	CNC(=O)C(N)C(=O)O	CNC(=O)C([NH3+])C(=O)O	906.0
4-nitrophenyl	CNC(=O)C(N)c1ccc([N+](=O)[O-])cc1	CNC(=O)C([NH3+])c1ccc([N+](=O)[O-])cc1	914.4
methylthio	CNC(=O)C(N)SC	CNC(=O)C([NH3+])SC	926.0
2-hydroxyethyl	CNC(=O)C(N)CCO	CNC(=O)C([NH3+])CCO	962.0